**Geometry, calculated (gas phase, Å, at the energy minimum)**

34
C13H15FN2O3
H -0.39 -1.52 2.09
C -1.37 -3.02 -0.57
C -0.40 -0.92 1.18
H 0.20 -3.56 0.81
H 2.71 3.89 0.68
C -0.26 0.53 1.63
O -0.63 1.97 -0.30
F 1.29 0.86 -2.28
O 1.48 1.58 0.41
C 1.96 2.36 -0.61
C 2.61 3.55 -0.34
O -1.53 0.89 2.13
C -1.83 -0.91 0.64
H -1.83 -0.38 -0.32
H 0.48 0.66 2.41
C -2.32 -2.33 0.41
H 0.56 -0.96 -0.75
C 0.09 -2.97 -0.10
N 2.37 2.72 -2.92
H -2.33 -2.87 1.36
H 3.39 4.46 -3.35
C 1.88 2.00 -1.95
H 0.74 -3.43 -0.85
C 0.11 1.44 0.47
C 0.56 -1.54 0.18
H -3.33 -2.34 0.02
H -1.67 -4.06 -0.71
H 1.58 -1.54 0.56
H -2.87 -0.64 2.52
H -1.45 -2.53 -1.54
C -2.53 -0.05 1.67
N 3.13 4.31 -1.31
C 2.98 3.86 -2.55
H -3.37 0.52 1.27
SMILES: O=C(Oc1cncnc1F)[C@H]1OC[C@@H]2CCCC[C@H]21

34
C13H15FN2O3
H 0.17 1.44 -2.52
C -1.47 -0.70 -2.97
O 0.44 -2.09 -1.11
C 2.55 0.95 5.03
H -0.98 -3.18 -2.09
C -1.66 -1.17 -1.52
H -1.29 -2.96 -0.35
H -2.73 -1.25 -1.29
O 1.56 0.38 1.18
C -0.96 -0.25 -0.51
C 0.96 0.58 3.51
C -0.93 -2.47 -1.26
H -1.65 1.07 -4.18
H -2.83 0.97 -2.88
H 2.81 1.12 6.07
H -2.11 1.55 -0.48
H 4.01 0.72 2.15
H -0.43 -0.88 -3.26
C -1.78 0.78 -3.14
C -1.10 1.24 -0.77
C 1.04 -0.85 0.85
N 3.55 0.95 4.16
C 1.91 0.54 2.50
C 3.21 0.73 2.89
H -2.10 -1.31 -3.62
C -0.88 1.61 -2.23
H -1.37 -0.48 0.48
C 0.49 -0.80 -0.55
N 1.25 0.78 4.77
O 0.99 -1.77 1.61
F -0.32 0.43 3.20
H -1.07 2.68 -2.37
H -0.41 1.79 -0.12
H 1.14 -0.17 -1.16
SMILES: O=C(Oc1cncnc1F)[C@H]1OC[C@@H]2CCCC[C@@H]21

18
C5H10O2S
C -0.31 0.76 -0.76
H -1.50 2.49 1.95
C -0.20 1.56 0.51
S 1.90 -0.86 -0.06
O -2.08 0.58 1.71
C 1.88 -2.62 -0.45
H -0.77 1.28 -1.59
C 0.55 -0.38 -1.09
H 2.71 -3.08 0.09
C -1.57 1.77 1.14
H -2.27 2.16 0.39
H 2.04 -2.78 -1.52
H 0.45 1.06 1.23
H 0.67 -0.65 -2.14
H 0.95 -3.07 -0.14
H 0.24 2.53 0.26
O -0.79 -0.60 -0.62
H -1.90 -0.14 1.10
SMILES: CS[C@H]1O[C@H]1CCO